Reaction enthalpies from bond strengths (computed, isolated molecules, 298.15 K, bond dissociation enthalpies in kJ/mol, ±2 kJ/mol):

C#Cc1cc2cccc(O)c2[nH]1 + ClCl → C#Cc1[nH]c2c(O)cccc2c1Cl + Cl: ΔH -114.0 kJ/mol
  broken: C-H in C#Cc1cc2cccc(O)c2[nH]1 504.6, Cl-Cl in ClCl 242.0
  formed: C-Cl in C#Cc1[nH]c2c(O)cccc2c1Cl 429.5, H-Cl in Cl 431.1

C#Cc1cc2cccc(S)c2[nH]1 + CCl → C#CC + Sc1cccc2cc(Cl)[nH]c12: ΔH 11.7 kJ/mol
  broken: C-C in C#Cc1cc2cccc(S)c2[nH]1 614.6, C-Cl in CCl 349.7
  formed: C-C in C#CC 528.0, C-Cl in Sc1cccc2cc(Cl)[nH]c12 424.6